Bond strengths (computed, isolated molecules, 298.15 K, some bonds left out, ±2 kJ/mol)

[N-]=[N+]=Nc1ccccc1:

| bond | radicals formed | bond dissociation enthalpy (kJ/mol) |
| --- | --- | --- |
| C-H | [N-]=[N+]=Nc1[c]cccc1 + [H] | 476 |
| C-H | [N-]=[N+]=Nc1cc[c]cc1 + [H] | 475 |
| C-H | [N-]=[N+]=Nc1c[c]ccc1 + [H] | 472 |
| C-N | [N]=[N+]=[N-] + [c]1ccccc1 | 370 |

FCC1CCNCS1:

| bond | radicals formed | bond dissociation enthalpy (kJ/mol) |
| --- | --- | --- |
| C-F | [F] + [CH2]C1CCNCS1 | 458 |
| C-H | F[CH]C1CCNCS1 + [H] | 411 |
| C-H | FCC1[CH]CNCS1 + [H] | 406 |
| N-H | FCC1CC[N]CS1 + [H] | 393 |
| C-H | FC[C]1CCNCS1 + [H] | 373 |
| C-H | FCC1CCN[CH]S1 + [H] | 368 |
| C-C | [CH2]F + [CH]1CCNCS1 | 346 |